Geometry (computed, gas phase, Å, at the energy minimum)

**COC(=O)c1ccc2c(c1)[C@@H]([C@](C)(CCl)B(O)O)[C@@H](CN)C2, C15H21BClNO4**

43
COC(=O)c1ccc2c(c1)[C@@H]([C@](C)(CCl)B(O)O)[C@@H](CN)C2 C15H21BClNO4
Cl 2.0104 -3.5413 1.0653
C -0.4109 0.4411 0.2781
C -2.6265 0.1767 1.1687
C -5.6404 -0.4790 3.1446
H 3.7292 2.6751 -2.8868
O -3.0544 -0.7247 3.3342
H 1.3348 2.4234 -0.3572
H -5.4128 0.0973 4.0373
C 1.1015 0.3803 0.1894
C 1.6410 -1.0591 -0.1014
H 2.1575 2.5554 -3.2570
C -1.2441 0.0409 1.3126
H -0.0692 2.4283 -2.2460
H -0.0231 -1.6093 -1.3909
C 0.1333 1.4499 -1.8107
H 1.3347 -2.7212 -1.4582
C -3.1697 0.7148 0.0012
H 0.2528 0.7390 -2.6342
C 1.3691 1.4695 -0.8903
H -0.8621 -0.3597 2.2415
C -3.4790 -0.2591 2.3044
C -0.9574 1.0079 -0.8764
H 3.5306 -2.1611 -1.6601
H 1.5579 0.6917 1.1308
H 2.8018 0.5027 -2.1829
O 3.8461 -0.4254 0.9625
H -2.7498 1.5829 -1.9185
C 2.6953 1.4399 -1.6254
O -4.7884 -0.0799 2.0664
H 1.4903 -1.4749 2.0319
C 1.2103 -1.9308 1.0859
H -6.6503 -0.2800 2.8056
O 4.0283 -1.6705 -1.0052
H 3.5103 1.4819 -0.9025
H -5.5070 -1.5356 3.3609
H 4.7988 -0.5413 0.9428
H -4.2407 0.8137 -0.0885
C 1.0668 -1.6657 -1.3842
H 0.1433 -2.1338 1.0730
N 2.8044 2.6227 -2.4820
B 3.2372 -1.0624 -0.0765
C -2.3317 1.1399 -1.0243
H 1.4319 -1.1602 -2.2778

Rotational constants (GHz): 0.383, 0.160, 0.124

**COC(=O)c1ccc2c3c(c(CO)cc2c1[Si](C)(C)C)CCC3, C19H24O3Si**

47
COC(=O)c1ccc2c3c(c(CO)cc2c1[Si](C)(C)C)CCC3 C19H24O3Si
H -2.1298 3.9121 -1.3548
H 2.8179 2.5229 0.1665
H -3.2648 0.5011 -2.6668
H -3.0572 -0.7387 -1.4416
H -1.7186 -0.3285 -2.5074
H -1.5356 -3.5355 2.6587
H -2.4758 -3.2949 0.5045
C 3.0405 -4.0384 0.5762
C -0.2599 1.0652 -0.1340
H -1.8586 -1.1001 0.1955
C 0.1449 -0.2881 0.1154
H 1.4393 -4.5156 1.9975
C 0.9307 -2.9460 0.6374
H -1.3080 -4.5381 0.0521
H 0.0498 5.8868 -1.0017
O -0.6455 3.9072 0.5182
C 0.7273 2.0407 -0.0424
O -1.4427 -4.2580 2.0338
C 3.2616 -2.5246 0.7493
C 0.3560 3.4798 -0.0057
O 1.2801 4.2707 -0.5726
H 3.1973 -4.2995 -0.4709
C 2.4857 0.4196 0.2781
H -2.7776 2.8892 -2.6425
H 1.8136 6.1674 -0.9888
C 1.5646 -4.2781 0.9388
H 1.1190 -5.1007 0.3796
Si -2.0058 1.4746 -0.7979
H 3.5304 0.1741 0.4102
H -3.2857 0.7839 1.2126
H 3.7252 -4.6361 1.1741
H -1.0388 3.0701 -2.4583
C 0.9868 5.6701 -0.4952
C -2.5574 0.0864 -1.9462
C 2.0937 1.7222 0.1371
C -1.4841 -3.6993 0.7249
H -2.9446 2.5179 1.2207
H 3.6084 -2.2843 1.7588
C 1.8802 -1.9624 0.5301
C -1.9778 2.9884 -1.9063
H 0.9114 5.9832 0.5430
H 4.0011 -2.1308 0.0521
C -0.4453 -2.6350 0.5254
C -0.8066 -1.3367 0.2592
C 1.5207 -0.6117 0.3005
C -3.2338 1.6782 0.5898
H -4.2326 1.8692 0.1929

Rotational constants (GHz): 0.402, 0.158, 0.123

**COC(=O)c1ccc2cccc(C(=O)O)c2c1C, C14H12O4**

30
COC(=O)c1ccc2cccc(C(=O)O)c2c1C C14H12O4
H -0.9320 -4.0099 -0.4356
O -0.2435 3.1176 -1.0188
H -2.2357 0.1089 -2.2748
C 0.6263 -3.7198 0.9921
C 1.4985 -2.7803 1.5732
C -1.3635 -1.5259 -1.2307
H -2.4764 4.3877 -1.3240
O -2.2145 2.3802 -1.7825
H -1.7262 4.0648 -2.8939
C 0.4106 -0.9551 0.3644
C 0.1536 0.4374 0.1347
C 0.7693 1.4881 1.0189
O 2.8855 -0.7722 2.9812
C -1.5196 -0.2059 -1.5325
H 0.0873 2.3220 1.1446
C -0.7735 0.7794 -0.8418
H 3.7024 -0.2778 3.1267
C 2.5981 -0.6282 1.6693
H -1.9649 -2.2808 -1.7189
O 3.2800 0.0288 0.9274
C -1.0143 2.2068 -1.1967
C 1.4262 -1.4446 1.2479
C -0.2820 -3.3014 0.0605
H 2.2730 -3.1123 2.2494
H 0.7070 -4.7638 1.2576
H 1.6949 1.8794 0.6047
C -0.4070 -1.9293 -0.2714
H -3.4589 3.7028 -2.6492
H 0.9783 1.0766 2.0048
C -2.4789 3.7269 -2.1867

Rotational constants (GHz): 0.763, 0.290, 0.218

**COC(=O)c1ccc2cccc(F)c2c1N, C12H10FNO2**

26
COC(=O)c1ccc2cccc(F)c2c1N C12H10FNO2
C -3.8101 -1.3378 -0.4778
H -2.5929 -3.0695 -0.2080
C 0.9726 -1.2979 0.2182
C -0.1958 -1.9814 0.0877
F -2.7434 2.1008 -0.4978
O 2.4913 2.0058 0.2438
H 4.6171 1.2478 1.4754
C -2.6593 0.7515 -0.4181
C -3.8324 0.0642 -0.5535
H -0.2193 -3.0601 0.1447
H 4.8502 1.1446 -0.2766
H -0.9555 2.7315 -0.2867
C -0.1533 0.8602 -0.0643
C -2.6234 -1.9905 -0.2691
H 1.8976 -1.8275 0.3821
C 2.3101 0.8009 0.2893
H -4.7469 0.6146 -0.7134
O 3.3326 -0.0496 0.4855
H -4.7309 -1.8926 -0.5840
N -0.1200 2.2074 -0.1338
C -1.4018 0.1408 -0.2044
H 5.3148 -0.2327 0.7610
C -1.4101 -1.2786 -0.1290
C 1.0205 0.1172 0.1448
H 0.7784 2.6526 -0.0355
C 4.6099 0.5785 0.6194

Rotational constants (GHz): 1.215, 0.336, 0.264

**COC(=O)c1ccc2ccncc2c1, C11H9NO2**

23
COC(=O)c1ccc2ccncc2c1 C11H9NO2
H -0.4234 -4.9512 1.2008
H -0.2144 4.7825 -0.0674
C -1.6666 -1.9866 0.8441
C 0.4069 2.3012 -0.6088
C -0.5537 -1.2265 0.4016
C 0.7180 -3.2717 0.5446
H 1.6400 -3.8275 0.4428
C 0.4541 0.8480 -0.3021
O -0.8129 2.8273 -0.4242
H 2.5440 0.7655 -0.7940
H -1.6019 0.6590 0.2406
C 1.8110 -1.1523 -0.1928
O 1.3576 2.9436 -0.9821
N -1.6245 -3.2680 1.1194
C -0.6537 0.1543 0.1209
C -0.8975 4.2287 -0.7054
H -2.6229 -1.4898 0.9692
H -0.6480 4.4197 -1.7456
H 2.7591 -1.6583 -0.3134
C 0.6837 -1.8908 0.2459
H -1.9252 4.5039 -0.4997
C 1.6967 0.1849 -0.4594
C -0.4264 -3.8959 0.9650

Rotational constants (GHz): 1.924, 0.383, 0.320

**COC(=O)c1ccc2cn[nH]c2c1, C9H8N2O2**

21
COC(=O)c1ccc2cn[nH]c2c1 C9H8N2O2
H 1.0318 -4.3697 1.6166
H 1.8844 -4.0377 0.0820
C -0.5355 2.2176 0.3523
C -0.3990 1.6898 -0.9450
H 0.1616 -4.4455 0.0581
C -0.8708 3.5842 0.1421
H 0.0350 -0.0679 -2.1683
H -1.0674 4.3535 0.8687
H 0.1385 -0.6048 2.0804
C -0.0183 0.0629 1.2480
N -0.9340 3.8693 -1.1447
H -0.6412 2.7190 -2.7979
C -0.3392 1.3840 1.4656
C -0.0730 0.3525 -1.1789
C 0.1127 -0.4470 -0.0663
H -0.4364 1.7682 2.4708
C 0.4566 -1.8725 -0.3158
O 0.6165 -2.5689 0.8193
C 0.9458 -3.9479 0.6221
N -0.6474 2.7217 -1.7961
O 0.5794 -2.3607 -1.4131

Rotational constants (GHz): 2.619, 0.434, 0.373